Calculated positions (Å) and forces (kcal/mol/Å, ±0.2), distorted molecules. Atoms in the order of the SMILES, hydrogens last

## N[C@H]1CC[C@@H](c2ccccc2)CC1

Energy above the relaxed shape: 212.5 kcal/mol

30
positions, forces
N 0.340 4.253 0.556 -86.5 -76.0 -54.3
C 0.107 2.532 0.613 130.2 171.6 156.4
C -0.854 2.155 -0.198 -201.7 29.2 -187.4
C -1.164 0.726 -0.215 -43.4 -42.7 71.8
C 0.018 -0.028 0.281 -41.8 -102.7 73.3
C -0.139 -1.520 -0.035 -40.7 -13.5 102.6
C -0.270 -1.920 -1.332 23.3 261.6 119.6
C -0.317 -3.061 -1.604 -2.4 -563.6 -76.4
C -0.294 -4.277 -0.589 -21.0 118.0 -6.3
C -0.364 -3.747 0.721 -27.7 -347.2 -24.8
C -0.418 -2.595 1.108 30.4 264.2 -184.7
C 1.175 0.503 -0.278 181.7 77.6 -58.7
C 1.445 2.056 0.270 37.6 -93.4 31.4
H -0.549 4.621 0.938 24.3 -1.7 2.1
H 1.074 4.322 1.163 46.0 17.2 52.5
H -0.087 2.434 1.707 -2.7 -10.6 -18.0
H -1.935 2.727 -0.069 63.5 -22.5 -3.8
H -0.558 2.405 -1.319 -10.2 -1.2 47.2
H -1.917 0.420 0.564 1.8 18.1 -15.3
H -1.587 0.332 -1.103 1.6 -2.0 -27.0
H 0.056 -0.048 1.455 1.1 14.4 -45.4
H -0.026 -1.389 -2.117 15.8 92.8 -79.6
H -0.180 -3.768 -2.535 -11.9 69.2 12.5
H -0.454 -5.347 -0.756 7.4 17.3 -10.9
H -0.579 -4.630 1.526 18.8 46.5 -33.6
H -0.320 -2.230 1.961 6.4 62.6 172.7
H 1.181 0.634 -1.419 -12.2 -11.9 33.5
H 2.235 -0.010 -0.099 -57.1 10.6 -2.5
H 2.146 1.933 1.196 -30.5 10.3 -34.6
H 1.968 2.639 -0.459 -0.1 7.8 -12.5

## COC(=O)C(=O)/C=C/[C@@H](O)Br

Energy above the relaxed shape: 217.0 kcal/mol

18
positions, forces
C -0.609 3.411 -1.904 124.9 139.3 59.0
O 0.466 2.612 -0.948 -41.8 165.3 -112.2
C -0.294 1.685 -0.825 -0.3 -270.3 123.7
O -1.378 1.162 -1.001 -35.1 63.4 -42.0
C 0.525 0.564 -0.055 225.9 21.4 57.3
O 1.924 0.947 0.304 -176.2 -43.6 -46.5
C 0.147 -0.946 0.344 -105.0 294.9 -239.3
C 0.796 -1.414 1.174 284.7 -272.6 254.8
C 0.410 -3.026 1.500 -23.6 117.8 108.5
O -0.923 -3.102 1.190 36.2 86.3 -64.3
Br 1.590 -4.175 0.588 4.6 -7.0 3.7
H -1.393 3.786 -1.389 -60.6 -5.3 53.5
H -0.144 4.456 -2.096 7.4 -44.5 6.1
H -0.866 3.112 -2.804 -14.3 -68.4 -88.4
H -0.804 -0.797 0.258 -140.3 -40.1 -28.7
H 1.936 -1.236 1.489 -65.6 3.9 -19.8
H 0.381 -2.906 2.746 26.4 -35.8 -67.5
H -1.287 -3.847 1.489 -47.3 -104.7 42.2

## C=CNC(=S)NCC#N

Energy above the relaxed shape: 60.1 kcal/mol

16
positions, forces
C -2.763 0.343 -1.588 -53.3 25.8 9.7
C -1.781 0.076 -0.756 38.8 14.4 37.8
N -0.761 -0.857 -1.011 31.8 57.7 78.2
C 0.453 -0.987 -0.305 -10.9 49.7 -0.5
S 1.497 -2.215 -0.574 0.6 -12.2 -0.4
N 0.809 0.103 0.552 -104.1 -9.5 -65.2
C 2.037 0.057 1.192 39.5 141.9 3.0
C 2.114 1.238 2.245 -23.3 -520.7 -433.8
N 2.144 2.023 2.883 18.8 478.5 391.2
H -2.894 -0.205 -2.498 -1.5 -1.0 -8.7
H -3.590 1.052 -1.249 31.9 -24.7 -16.0
H -1.661 0.651 0.197 -6.1 -17.2 -21.6
H -0.956 -1.516 -1.668 -4.7 -53.2 -46.3
H 0.251 0.990 0.378 37.0 -37.0 13.6
H 2.895 0.177 0.507 -6.0 0.8 5.9
H 2.169 -0.777 1.697 11.4 -93.3 53.0

## CCC1=C[C@@H]1CCl

Energy above the relaxed shape: 6.1 kcal/mol

16
positions, forces
C -1.824 0.901 0.097 -14.8 -41.7 -13.7
C -1.036 0.493 -1.184 -47.7 -8.5 4.2
C 0.096 -0.347 -0.867 -1.2 7.4 6.7
C 0.755 -1.452 -0.878 -1.3 -32.3 -22.5
C 1.389 -0.314 -0.156 12.4 -22.5 46.1
C 1.487 -0.458 1.399 -12.9 41.9 -47.5
Cl 1.487 1.242 2.087 -1.0 -14.6 1.8
H -2.225 -0.017 0.606 7.1 18.4 -11.3
H -1.184 1.379 0.785 16.8 15.9 17.7
H -2.666 1.543 -0.145 0.4 1.4 -1.5
H -1.727 -0.091 -1.849 13.7 17.4 7.6
H -0.716 1.407 -1.656 4.1 4.9 -10.4
H 0.841 -2.461 -1.292 1.3 13.3 9.2
H 2.229 0.169 -0.607 11.9 10.6 -2.2
H 0.619 -0.984 1.760 -3.1 -2.1 7.3
H 2.413 -0.891 1.687 14.5 -9.7 8.5